# Calculated deprotonation enthalpies (isolated molecules, 298.15 K, ±3 kJ/mol)

## NC(=O)CNS(=O)(=O)c1cccc(S)c1

ion formed: atom; deprotonation enthalpy (kJ/mol)
NC(=O)CNS(=O)(=O)c1cccc([S-])c1: S; 1339
NC(=O)C[N-]S(=O)(=O)c1cccc(S)c1: N; 1383
[NH-]C(=O)CNS(=O)(=O)c1cccc(S)c1: N; 1436
NC(=O)[CH-]NS(=O)(=O)c1cccc(S)c1: C; 1456

## NC(=O)c1cccc(S(=O)(=O)NCC(=O)O)c1

NC(=O)c1cccc(S(=O)(=O)NCC(=O)[O-])c1: O; 1312
NC(=O)c1cccc(S(=O)(=O)[N-]CC(=O)O)c1: N; 1363
NC(=O)c1cccc(S(=O)(=O)N[CH-]C(=O)O)c1: C; 1400

## NC(=O)c1cccc(S(=O)(=O)NCC(F)(F)F)c1

NC(=O)c1cccc(S(=O)(=O)[N-]CC(F)(F)F)c1: N; 1375
[NH-]C(=O)c1cccc(S(=O)(=O)NCC(F)(F)F)c1: N; 1428

## NC(=O)c1cccc(S(=O)(=O)NCC2CC2)c1

NC(=O)c1cccc(S(=O)(=O)[N-]CC2CC2)c1: N; 1418
[NH-]C(=O)c1cccc(S(=O)(=O)NCC2CC2)c1: N; 1435

## NC(=O)c1cccc(S(=O)(=O)NCC=O)c1

NC(=O)c1cccc(S(=O)(=O)[N-]CC=O)c1: N; 1374
NC(=O)c1cccc(S(=O)(=O)N[CH-]C=O)c1: C; 1393
[NH-]C(=O)c1cccc(S(=O)(=O)NCC=O)c1: N; 1430

## NC(=O)c1cccc(S(=O)(=O)NCF)c1

NC(=O)c1cccc(S(=O)(=O)[N-]CF)c1: N; 1375
[NH-]C(=O)c1cccc(S(=O)(=O)NCF)c1: N; 1446